Bond lengths and angles, calculated (gas phase, atoms numbered as in the SMILES, hydrogens last)

C=C[C@H](CO)S/C=C/c1ccc([N+](=O)[O-])cc1

bond,length (Å)
C1=C2,1.334
C2-C3,1.496
C3-C4,1.522
C4-O5,1.409
C3-S6,1.833
S6-C7,1.744
C7=C8,1.341
C8-C9,1.463
C9:C10,1.402
C10:C11,1.384
C11:C12,1.388
C12-N13,1.465
N13=O14,1.223
N13-O15,1.223
C12:C16,1.385
C16:C17,1.387
C17:C9,1.400

angle,value (degrees)
C1-C2-C3,125.4
C2-C3-C4,115.4
C2-C3-S6,110.3
C4-C3-S6,110.6
C3-C4-O5,112.0
C3-S6-C7,100.2
S6-C7-C8,122.5
C7-C8-C9,125.1
C8-C9-C10,122.9
C8-C9-C17,118.6
C10-C9-C17,118.5
C9-C10-C11,121.0
C10-C11-C12,118.8
C11-C12-N13,118.9

C=C[C@H](COC)S/C=C\C

bond,length (Å)
C1=C2,1.333
C2-C3,1.493
C3-C4,1.518
C4-O5,1.406
O5-C6,1.409
C3-S7,1.829
S7-C8,1.752
C8=C9,1.337
C9-C10,1.494

angle,value (degrees)
C1-C2-C3,123.3
C2-C3-C4,112.6
C2-C3-S7,110.9
C4-C3-S7,107.9
C3-C4-O5,109.0
C4-O5-C6,111.5
C3-S7-C8,98.7
S7-C8-C9,124.1
C8-C9-C10,125.5

C=C[C@H](COC)S/C=C/C(=C)C

bond,length (Å)
C1=C2,1.333
C2-C3,1.493
C3-C4,1.518
C4-O5,1.406
O5-C6,1.409
C3-S7,1.830
S7-C8,1.745
C8=C9,1.343
C9-C10,1.459
C10=C11,1.342
C10-C12,1.500

angle,value (degrees)
C1-C2-C3,123.3
C2-C3-C4,112.8
C2-C3-S7,110.7
C4-C3-S7,107.6
C3-C4-O5,109.0
C4-O5-C6,111.6
C3-S7-C8,99.2
S7-C8-C9,122.8
C8-C9-C10,124.1
C9-C10-C11,119.8
C9-C10-C12,118.7
C11-C10-C12,121.5

C=C[C@H](COC)S/C=C/C(C)C

bond,length (Å)
C1=C2,1.332
C2-C3,1.491
C3-C4,1.519
C4-O5,1.406
O5-C6,1.409
C3-S7,1.829
S7-C8,1.752
C8=C9,1.335
C9-C10,1.499
C10-C11,1.527
C10-C12,1.528

angle,value (degrees)
C1-C2-C3,124.0
C2-C3-C4,112.3
C2-C3-S7,110.7
C4-C3-S7,105.9
C3-C4-O5,108.1
C4-O5-C6,111.3
C3-S7-C8,99.9
S7-C8-C9,122.6
C8-C9-C10,124.0
C9-C10-C11,110.4
C9-C10-C12,110.4
C11-C10-C12,110.4

C=C[C@H](COC)S/C=C\NC(C)=O

bond,length (Å)
C1=C2,1.331
C2-C3,1.497
C3-C4,1.518
C4-O5,1.413
O5-C6,1.412
C3-S7,1.835
S7-C8,1.759
C8=C9,1.342
C9-N10,1.380
N10-C11,1.374
C11-C12,1.507
C11=O13,1.214

angle,value (degrees)
C1-C2-C3,123.4
C2-C3-C4,111.9
C2-C3-S7,106.6
C4-C3-S7,112.9
C3-C4-O5,110.2
C4-O5-C6,110.8
C3-S7-C8,102.3
S7-C8-C9,122.1
C8-C9-N10,123.7
C9-N10-C11,122.4
N10-C11-C12,114.9
N10-C11-O13,122.5
C12-C11-O13,122.5